Conformers (calculated, isolated molecules, atoms numbered as in the SMILES, hydrogens last, from a machine-learned potential, ±0.4 kJ/mol)

C/N=C(\CO)CC(C)=O

| conformer | shape | relative energy (kJ/mol) |
| --- | --- | --- |
| 1 | N2-C3-C4-O5 -176°; C3-C4-O5-H15 -61°; N2-C3-C6-C7 -102°; C3-C6-C7-C8 111°; hydrogen bond O5-H···O9 1.92 Å | 0.0 |
| 2 | N2-C3-C4-O5 180°; C3-C4-O5-H15 62°; N2-C3-C6-C7 104°; C3-C6-C7-C8 -133°; hydrogen bond O5-H···O9 1.92 Å | 0.7 |
| 3 | N2-C3-C4-O5 -73°; C3-C4-O5-H15 -57°; N2-C3-C6-C7 116°; C3-C6-C7-C8 -171°; hydrogen bond O5-H···O9 2.01 Å | 6.4 |
| 4 | N2-C3-C4-O5 74°; C3-C4-O5-H15 58°; N2-C3-C6-C7 -116°; C3-C6-C7-C8 170°; hydrogen bond O5-H···O9 2.01 Å | 6.7 |
| 5 | N2-C3-C4-O5 71°; C3-C4-O5-H15 58°; N2-C3-C6-C7 -114°; C3-C6-C7-C8 170°; hydrogen bond O5-H···O9 2.03 Å | 6.9 |

CC(=O)NCC(=O)c1ccsn1

| conformer | shape | relative energy (kJ/mol) |
| --- | --- | --- |
| 1 | C1-C2-N4-C5 179°; C2-N4-C5-C6 -179°; N4-C5-C6-O7 0°; C5-C6-C8-C9 -180° | 0.0 |
| 2 | C1-C2-N4-C5 -166°; C2-N4-C5-C6 74°; N4-C5-C6-O7 7°; C5-C6-C8-C9 177° | 4.6 |
| 3 | C1-C2-N4-C5 -167°; C2-N4-C5-C6 80°; N4-C5-C6-O7 5°; C5-C6-C8-C9 178° | 4.7 |
| 4 | C1-C2-N4-C5 172°; C2-N4-C5-C6 -75°; N4-C5-C6-O7 137°; C5-C6-C8-C9 171° | 11.5 |
| 5 | C1-C2-N4-C5 0°; C2-N4-C5-C6 -180°; N4-C5-C6-O7 1°; C5-C6-C8-C9 180° | 13.8 |

Cc1ccc(CCCN)cc1

| conformer | shape | relative energy (kJ/mol) |
| --- | --- | --- |
| 1 | C4-C5-C6-C7 98°; C5-C6-C7-C8 -62°; C6-C7-C8-N9 -61°; C7-C8-N9-H23 -67° | 0.0 |
| 2 | C4-C5-C6-C7 -67°; C5-C6-C7-C8 -59°; C6-C7-C8-N9 -61°; C7-C8-N9-H23 -168° | 2.2 |
| 3 | C4-C5-C6-C7 -88°; C5-C6-C7-C8 -180°; C6-C7-C8-N9 180°; C7-C8-N9-H23 58° | 2.9 |
| 4 | C4-C5-C6-C7 91°; C5-C6-C7-C8 178°; C6-C7-C8-N9 -65°; C7-C8-N9-H23 -69° | 2.9 |
| 5 | C4-C5-C6-C7 -105°; C5-C6-C7-C8 64°; C6-C7-C8-N9 180°; C7-C8-N9-H23 62° | 3.1 |

CCOc1ccc(C[C@@](F)(/C=N/O)c2nnsn2)cc1

| conformer | shape | relative energy (kJ/mol) |
| --- | --- | --- |
| 1 | C1-C2-O3-C4 179°; C2-O3-C4-C5 -179°; C6-C7-C8-C9 99°; C7-C8-C9-F10 64°; C8-C9-C11-N12 12° | 0.0 |
| 2 | C1-C2-O3-C4 -179°; C2-O3-C4-C5 179°; C6-C7-C8-C9 -77°; C7-C8-C9-F10 63°; C8-C9-C11-N12 126° | 0.2 |
| 3 | C1-C2-O3-C4 179°; C2-O3-C4-C5 2°; C6-C7-C8-C9 86°; C7-C8-C9-F10 164°; C8-C9-C11-N12 -17° | 1.1 |
| 4 | C1-C2-O3-C4 -179°; C2-O3-C4-C5 179°; C6-C7-C8-C9 -99°; C7-C8-C9-F10 -66°; C8-C9-C11-N12 107° | 3.6 |
| 5 | C1-C2-O3-C4 -179°; C2-O3-C4-C5 0°; C6-C7-C8-C9 -78°; C7-C8-C9-F10 68°; C8-C9-C11-N12 -110° | 4.8 |